Acidities, computed (isolated molecules, 298.15 K, ±0.6 kcal/mol)

**N#CC(N)Cc1ccc(N)cc1**

| ion formed | atom | deprotonation enthalpy (kcal/mol) |
| --- | --- | --- |
| N#CC(N)Cc1ccc([NH-])cc1 | N | 358.8 |
| N#C[C-](N)Cc1ccc(N)cc1 | C | 374.3 |
| N#CC([NH-])Cc1ccc(N)cc1 | N | 376.5 |

**N#CC(N)Cc1ccc([N+](=O)[O-])cc1**

| ion formed | atom | deprotonation enthalpy (kcal/mol) |
| --- | --- | --- |
| N#C[C-](N)Cc1ccc([N+](=O)[O-])cc1 | C | 361.0 |
| N#CC([NH-])Cc1ccc([N+](=O)[O-])cc1 | N | 365.5 |

**N#CC(N)Cc1ccco1**

| ion formed | atom | deprotonation enthalpy (kcal/mol) |
| --- | --- | --- |
| N#C[C-](N)Cc1ccco1 | C | 370.8 |
| N#CC([NH-])Cc1ccco1 | N | 374.5 |

**N#CCC(N)(C#N)Cc1cccs1**

| ion formed | atom | deprotonation enthalpy (kcal/mol) |
| --- | --- | --- |
| N#C[CH-]C(N)(C#N)Cc1cccs1 | C | 354.2 |
| N#CCC([NH-])(C#N)Cc1cccs1 | N | 359.1 |

**N#CCC(N)(C#N)c1ccc(F)cc1**

| ion formed | atom | deprotonation enthalpy (kcal/mol) |
| --- | --- | --- |
| N#C[CH-]C(N)(C#N)c1ccc(F)cc1 | C | 353.0 |
| N#CCC([NH-])(C#N)c1ccc(F)cc1 | N | 358.5 |

**N#Cc1ccc(C(N)(C#N)CB(O)O)cc1**

| ion formed | atom | deprotonation enthalpy (kcal/mol) |
| --- | --- | --- |
| N#Cc1ccc(C(N)(C#N)CB([O-])O)cc1 | O | 340.7 |
| N#Cc1ccc(C([NH-])(C#N)CB(O)O)cc1 | N | 360.8 |

**N#Cc1ccc(C(N)(C#N)Cc2ccco2)cc1**

| ion formed | atom | deprotonation enthalpy (kcal/mol) |
| --- | --- | --- |
| N#Cc1ccc(C([NH-])(C#N)Cc2ccco2)cc1 | N | 360.7 |

**N#Cc1ccc(CC(N)(C#N)C=O)cc1**

| ion formed | atom | deprotonation enthalpy (kcal/mol) |
| --- | --- | --- |
| N#Cc1ccc(CC([NH-])(C#N)C=O)cc1 | N | 353.2 |